**Calculated electron affinities of radicals (isolated molecules, 298.15 K, machine-learned potential, ±0.5 kcal/mol)**

{"radical": "[O]c1cc([N+](=O)[O-])no1", "anion": "O=[N+]([O-])c1cc([O-])on1", "electron_affinity_kcal_per_mol": 82.6}
{"radical": "O=[N+]([O-])c1cc([S])no1", "anion": "O=[N+]([O-])c1cc([S-])no1", "electron_affinity_kcal_per_mol": 79.6}
{"radical": "[O]Cc1cc(Br)on1", "anion": "[O-]Cc1cc(Br)on1", "electron_affinity_kcal_per_mol": 58.3}
{"radical": "[O]Cc1cc(Cl)no1", "anion": "[O-]Cc1cc(Cl)no1", "electron_affinity_kcal_per_mol": 62.3}
{"radical": "[O]Cc1cc(F)on1", "anion": "[O-]Cc1cc(F)on1", "electron_affinity_kcal_per_mol": 57.6}
{"radical": "[O]Cc1cc(S)no1", "anion": "[O-]Cc1cc(S)no1", "electron_affinity_kcal_per_mol": 59.8}
{"radical": "OCc1cc([S])no1", "anion": "OCc1cc([S-])no1", "electron_affinity_kcal_per_mol": 65.9}
{"radical": "[O]Cc1cc(S)on1", "anion": "[O-]Cc1cc(S)on1", "electron_affinity_kcal_per_mol": 56.2}
{"radical": "OCc1cc([S])on1", "anion": "OCc1cc([S-])on1", "electron_affinity_kcal_per_mol": 69.9}
{"radical": "[O]c1cc(C2CC2)no1", "anion": "[O-]c1cc(C2CC2)no1", "electron_affinity_kcal_per_mol": 60.6}